## Enthalpies of isomers of C6H15NOSi2, computed (isolated molecules, 298.15 K, ±0.8 kJ/mol)

isomer: enthalpy above the lowest of these (kJ/mol)
C[Si](C)(C)[C@H]1NC(=O)[C@H]1[SiH3]: 10.8
C[Si](C)(C)[C@H]1NC(=O)[C@@H]1[SiH3]: 0.0